Bond lengths and angles (calculated, isolated molecules, atoms numbered as in the SMILES, hydrogens last)

CC(=O)[C@@H]1CC[C@H]2CCC[C@@H]21:

| bond | length (Å) |
| --- | --- |
| C1-C2 | 1.508 |
| C2=O3 | 1.213 |
| C2-C4 | 1.515 |
| C4-C5 | 1.556 |
| C5-C6 | 1.550 |
| C6-C7 | 1.517 |
| C7-C8 | 1.520 |
| C8-C9 | 1.559 |
| C9-C10 | 1.557 |
| C10-C11 | 1.522 |
| C11-C4 | 1.543 |
| C11-C7 | 1.519 |

| angle | value (degrees) |
| --- | --- |
| C1-C2-O3 | 121.5 |
| C1-C2-C4 | 116.1 |
| O3-C2-C4 | 122.4 |
| C2-C4-C5 | 113.4 |
| C2-C4-C11 | 109.5 |
| C5-C4-C11 | 103.0 |
| C4-C5-C6 | 107.3 |
| C5-C6-C7 | 102.2 |
| C6-C7-C8 | 125.6 |
| C6-C7-C11 | 102.4 |
| C8-C7-C11 | 102.3 |
| C7-C8-C9 | 103.2 |
| C8-C9-C10 | 106.7 |
| C9-C10-C11 | 102.2 |

Cc1c(C=O)cc(/C(=N\c2ncco2)C(=O)OCN)cc1C(=O)O:

| bond | length (Å) |
| --- | --- |
| C1-C2 | 1.506 |
| C2:C3 | 1.405 |
| C3-C4 | 1.487 |
| C4=O5 | 1.211 |
| C3:C6 | 1.393 |
| C6:C7 | 1.385 |
| C7-C8 | 1.482 |
| C8=N9 | 1.278 |
| N9-C10 | 1.382 |
| C10:N11 | 1.295 |
| N11:C12 | 1.389 |
| C12:C13 | 1.350 |
| C13:O14 | 1.368 |
| C8-C15 | 1.517 |
| C15=O16 | 1.208 |
| C15-O17 | 1.324 |
| O17-C18 | 1.467 |
| C18-N19 | 1.411 |
| C7:C20 | 1.391 |
| C20:C21 | 1.393 |
| C21-C22 | 1.487 |
| C22=O23 | 1.206 |
| C22-O24 | 1.350 |
| C21:C2 | 1.409 |
| O14:C10 | 1.349 |

| angle | value (degrees) |
| --- | --- |
| C1-C2-C3 | 121.4 |
| C1-C2-C21 | 121.4 |
| C3-C2-C21 | 117.1 |
| C2-C3-C4 | 122.8 |
| C2-C3-C6 | 121.3 |
| C4-C3-C6 | 116.0 |
| C3-C4-O5 | 122.9 |
| C3-C6-C7 | 121.0 |
| C6-C7-C8 | 120.4 |
| C6-C7-C20 | 118.6 |
| C8-C7-C20 | 121.0 |
| C7-C8-N9 | 127.2 |
| C7-C8-C15 | 116.0 |
| N9-C8-C15 | 116.7 |

O=C(N[C@@H]1CCC[C@@H]2CCCCC[C@@H]21)c1cccc2ccncc12:

| bond | length (Å) |
| --- | --- |
| O1=C2 | 1.222 |
| C2-N3 | 1.356 |
| N3-C4 | 1.454 |
| C4-C5 | 1.519 |
| C5-C6 | 1.524 |
| C6-C7 | 1.523 |
| C7-C8 | 1.530 |
| C8-C9 | 1.535 |
| C9-C10 | 1.531 |
| C10-C11 | 1.530 |
| C11-C12 | 1.526 |
| C12-C13 | 1.528 |
| C13-C14 | 1.534 |
| C2-C15 | 1.500 |
| C15:C16 | 1.376 |
| C16:C17 | 1.412 |
| C17:C18 | 1.369 |
| C18:C19 | 1.417 |
| C19:C20 | 1.414 |
| C20:C21 | 1.368 |
| C21:N22 | 1.360 |
| N22:C23 | 1.314 |
| C23:C24 | 1.424 |
| C14-C4 | 1.538 |
| C24:C15 | 1.425 |
| C14-C8 | 1.534 |
| C24:C19 | 1.415 |

| angle | value (degrees) |
| --- | --- |
| O1-C2-N3 | 122.8 |
| O1-C2-C15 | 122.6 |
| N3-C2-C15 | 114.6 |
| C2-N3-C4 | 121.7 |
| N3-C4-C5 | 110.1 |
| N3-C4-C14 | 112.1 |
| C5-C4-C14 | 112.5 |
| C4-C5-C6 | 109.6 |
| C5-C6-C7 | 110.7 |
| C6-C7-C8 | 112.9 |
| C7-C8-C9 | 109.5 |
| C7-C8-C14 | 111.6 |
| C9-C8-C14 | 113.6 |
| C8-C9-C10 | 116.8 |

O=C(N[C@@H]1CCC[C@H]2CCCCC[C@@H]21)c1cccc2ccncc12:

| bond | length (Å) |
| --- | --- |
| O1=C2 | 1.221 |
| C2-N3 | 1.357 |
| N3-C4 | 1.456 |
| C4-C5 | 1.528 |
| C5-C6 | 1.523 |
| C6-C7 | 1.524 |
| C7-C8 | 1.530 |
| C8-C9 | 1.533 |
| C9-C10 | 1.526 |
| C10-C11 | 1.523 |
| C11-C12 | 1.528 |
| C12-C13 | 1.531 |
| C13-C14 | 1.542 |
| C2-C15 | 1.501 |
| C15:C16 | 1.376 |
| C16:C17 | 1.412 |
| C17:C18 | 1.369 |
| C18:C19 | 1.417 |
| C19:C20 | 1.414 |
| C20:C21 | 1.368 |
| C21:N22 | 1.359 |
| N22:C23 | 1.314 |
| C23:C24 | 1.423 |
| C14-C4 | 1.533 |
| C24:C15 | 1.425 |
| C14-C8 | 1.535 |
| C24:C19 | 1.415 |

| angle | value (degrees) |
| --- | --- |
| O1-C2-N3 | 123.1 |
| O1-C2-C15 | 122.6 |
| N3-C2-C15 | 114.2 |
| C2-N3-C4 | 121.7 |
| N3-C4-C5 | 111.5 |
| N3-C4-C14 | 110.4 |
| C5-C4-C14 | 111.5 |
| C4-C5-C6 | 111.6 |
| C5-C6-C7 | 110.9 |
| C6-C7-C8 | 112.1 |
| C7-C8-C9 | 111.2 |
| C7-C8-C14 | 109.5 |
| C9-C8-C14 | 112.8 |
| C8-C9-C10 | 113.9 |

CO/C(CNC(C)=O)=N/CP(C)C:

| bond | length (Å) |
| --- | --- |
| C1-O2 | 1.425 |
| O2-C3 | 1.353 |
| C3-C4 | 1.513 |
| C4-N5 | 1.448 |
| N5-C6 | 1.361 |
| C6-C7 | 1.505 |
| C6=O8 | 1.221 |
| C3=N9 | 1.265 |
| N9-C10 | 1.449 |
| C10-P11 | 1.854 |
| P11-C12 | 1.834 |
| P11-C13 | 1.836 |

| angle | value (degrees) |
| --- | --- |
| C1-O2-C3 | 115.4 |
| O2-C3-C4 | 109.7 |
| O2-C3-N9 | 120.9 |
| C4-C3-N9 | 129.4 |
| C3-C4-N5 | 111.8 |
| C4-N5-C6 | 122.4 |
| N5-C6-C7 | 115.2 |
| N5-C6-O8 | 122.5 |
| C7-C6-O8 | 122.2 |
| C3-N9-C10 | 119.6 |
| N9-C10-P11 | 109.9 |
| C10-P11-C12 | 97.6 |
| C10-P11-C13 | 99.0 |
| C12-P11-C13 | 100.2 |

CO/C(CNC(C)=O)=N\CP(C)C:

| bond | length (Å) |
| --- | --- |
| C1-O2 | 1.425 |
| O2-C3 | 1.355 |
| C3-C4 | 1.505 |
| C4-N5 | 1.435 |
| N5-C6 | 1.354 |
| C6-C7 | 1.508 |
| C6=O8 | 1.221 |
| C3=N9 | 1.267 |
| N9-C10 | 1.449 |
| C10-P11 | 1.856 |
| P11-C12 | 1.836 |
| P11-C13 | 1.835 |

| angle | value (degrees) |
| --- | --- |
| C1-O2-C3 | 119.3 |
| O2-C3-C4 | 117.8 |
| O2-C3-N9 | 121.9 |
| C4-C3-N9 | 120.3 |
| C3-C4-N5 | 109.5 |
| C4-N5-C6 | 120.2 |
| N5-C6-C7 | 115.6 |
| N5-C6-O8 | 121.7 |
| C7-C6-O8 | 122.6 |
| C3-N9-C10 | 119.2 |
| N9-C10-P11 | 114.3 |
| C10-P11-C12 | 99.9 |
| C10-P11-C13 | 100.6 |
| C12-P11-C13 | 99.0 |